Bond dissociation enthalpy by substituent (calculated, isolated molecules, 298.15 K, ±0.5 kcal/mol)

substituent: molecule; product; bond dissociation enthalpy (kcal/mol)
- tert-butyl: CC(C)(C)CC(O)CON=O; CC(C)(C)CC([O])CON=O + [H]; 106.5
- benzyl: O=NOCC(O)CCc1ccccc1; [O]C(CCc1ccccc1)CON=O + [H]; 107.3
- mercapto: O=NOCC(O)CS; [O]C(CS)CON=O + [H]; 107.8
- H: CC(O)CON=O; CC([O])CON=O + [H]; 108.0
- fluoro: O=NOCC(O)CF; [O]C(CF)CON=O + [H]; 108.6
- ethynyl: C#CCC(O)CON=O; C#CCC([O])CON=O + [H]; 108.8
- hydroxymethyl: O=NOCC(O)CCO; [O]C(CCO)CON=O + [H]; 109.7
- methoxycarbonyl: COC(=O)CC(O)CON=O; COC(=O)CC([O])CON=O + [H]; 110.0